Bonds broken and formed, computed (gas phase, 298.15 K, bond dissociation enthalpies in kcal/mol, machine-learned potential, ±0.6 kcal/mol)

CC(C)(C)CC(=O)CS(C)(=O)=O + hydrogen chloride, Cl -> CC(C)(CCl)CC(=O)CS(C)(=O)=O + hydrogen, [H][H]: ΔH 14.3 kcal/mol
  broken: C-H in CC(C)(C)CC(=O)CS(C)(=O)=O 102.3, Cl-H in hydrogen chloride, Cl 103.0
  formed: C-Cl in CC(C)(CCl)CC(=O)CS(C)(=O)=O 86.9, H-H in hydrogen, [H][H] 104.1

CC(C)(C)CC(=O)C[N+](=O)[O-] + water, O -> O=C(CO)C[N+](=O)[O-] + isobutane, CC(C)C: ΔH 14.4 kcal/mol
  broken: C-C in CC(C)(C)CC(=O)C[N+](=O)[O-] 80.4, O-H in water, O 118.6
  formed: C-O in O=C(CO)C[N+](=O)[O-] 87.8, C-H in isobutane, CC(C)C 96.8

CC(C)(C)CC(=O)Cc1ccccc1 + hydrogen chloride, Cl -> CC(C)(C)CC(=O)Cc1ccc(Cl)cc1 + hydrogen, [H][H]: ΔH 14.9 kcal/mol
  broken: C-H in CC(C)(C)CC(=O)Cc1ccccc1 113.0, Cl-H in hydrogen chloride, Cl 103.0
  formed: C-Cl in CC(C)(C)CC(=O)Cc1ccc(Cl)cc1 97.0, H-H in hydrogen, [H][H] 104.1

CC(C)CC(=O)CC(N)=O + hydrogen chloride, Cl -> CC(Cl)CC(=O)CC(N)=O + methane, C: ΔH 2.3 kcal/mol
  broken: C-C in CC(C)CC(=O)CC(N)=O 88.2, Cl-H in hydrogen chloride, Cl 103.0
  formed: C-Cl in CC(Cl)CC(=O)CC(N)=O 84.2, C-H in methane, C 104.7